## Enthalpies of isomers, calculated (gas phase, 298.15 K)

### C11H15O2P (±0.6 kcal/mol)

isomer: relative enthalpy (kcal/mol)
CC(=O)Cc1cccc(P(C)(C)=O)c1: 0.0
CP(C)[C@@H](CC(=O)O)c1ccccc1: 18.6
CC(=O)Oc1cccc(CP(C)C)c1: 25.7
COC(=O)c1cccc(CP(C)C)c1: 25.9
CC(=O)O[C@@H](c1ccccc1)P(C)C: 27.4
CP(C)COC(=O)Cc1ccccc1: 29.1
CP(C)[C@@H](O)C(=O)Cc1ccccc1: 35.9
COc1ccc(C[P@@H]CC(C)=O)cc1: 48.4
CCOc1cccc(P(C)C)c1C=O: 48.9
CP(C)C[C@@H](C=O)Oc1ccccc1: 51.1
COc1ccc([C@@H]2O[C@H]2P(C)C)cc1: 71.9
CP(C)CO/C=C\Oc1ccccc1: 72.7

### C14H17N5O2S2 (±0.3 kcal/mol)

O=S(=O)(N[C@@]12CCNC[C@H]1CSC2)c1nnc2ccccc2n1: 0.0
O=S(=O)(N[C@@]12CCNC[C@@H]1CSC2)c1nnc2ccccc2n1: 0.8

### C6H7ClN2O2 (±0.2 kcal/mol)

N#CCCC(=O)O/N=C/CCl: 0.0
N#CCCC(=O)O/N=C\CCl: 0.5

### C10H11NO2S (±0.6 kcal/mol)

N#Cc1ccc([C@@H](O)[C@@H](O)CS)cc1: 0.0
CO[C@@](O)(CS)c1ccc(C#N)cc1: 2.5

### C7H7NO3 (±0.5 kcal/mol)

O=C(O)Cc1cc[nH]c(=O)c1: 0.0
CC(=O)Oc1cc[nH]c(=O)c1: 9.5
COC(=O)c1cc[nH]c(=O)c1: 10.3
CC(=O)CC(=O)C(=O)CC#N: 34.7
C=C/C=C(\C=O)C(=O)C(N)=O: 40.3
CC#CC(=O)C(=O)NC(C)=O: 45.0
NCC(=O)C(=O)c1ccco1: 45.1
C=C/C=C(\C=C)C(=O)[N+](=O)[O-]: 121.9

### C9H9FO2S (±0.2 kcal/mol)

CS(=O)(=O)c1cccc(/C=C\F)c1: 0.0
CS(=O)(=O)c1cccc(/C=C/F)c1: 0.7

### C5H12OSi (±0.3 kcal/mol)

C[Si](C)(C)CC=O: 0.0
C[SiH2]CCC(C)=O: 16.5
CC[SiH2]CC(C)=O: 16.7
CCC/C(O)=C/[SiH3]: 34.3
C/C([SiH3])=C\CCO: 43.6
C=CC[C@@H]([SiH3])CO: 47.6
CC/C=C/OC[SiH3]: 53.9
[SiH3]COCC1CC1: 64.4

### C13H11FO3 (±0.7 kcal/mol)

O=C(O)[C@@H](Cc1ccc(F)cc1)c1ccco1: 0.0
C=C/C=C(/C(=O)OC(C)=O)c1ccc(F)cc1: 9.9
O=C(Cc1ccco1)[C@@H](O)c1ccc(F)cc1: 17.1